Computed vibrations (gas phase, harmonic)

**CNc1cccc(C(N)=O)c1, C8H10N2O**

Vibrational wavenumbers, cm⁻¹: 54, 105, 142, 152, 195, 259, 269, 360, 373, 403, 422, 475, 489, 535, 584, 608, 627, 698, 724, 761, 810, 890, 907, 920, 983, 1009, 1089, 1096, 1114, 1138, 1155, 1182, 1192, 1302, 1315, 1362, 1377, 1457, 1476, 1499, 1509, 1531, 1552, 1624, 1637, 1659, 1755, 3008, 3089, 3140, 3169, 3190, 3205, 3219, 3600, 3625, 3733
Zero-point energy: 453 kJ/mol
Entropy at 298.15 K (vibrations below 60 cm^-1 counted as 60): 416.4 J/(mol K)
Rotational constants (GHz): 1.832, 0.790, 0.561

**NN[C@@]1(S)CN[C@@H](N(CS)[C@@H]2CCN[C@@H]([N+](=O)[O-])[C@H]2S)S1, C9H20N6O2S4**

Vibrational wavenumbers, cm⁻¹: 15, 25, 34, 59, 64, 98, 108, 118, 128, 139, 154, 166, 185, 196, 206, 233, 235, 248, 262, 278, 289, 310, 319, 333, 345, 370, 397, 416, 435, 450, 466, 484, 504, 533, 543, 595, 648, 676, 680, 711, 719, 747, 778, 796, 803, 820, 835, 850, 852, 878, 898, 907, 919, 932, 950, 974, 978, 1012, 1027, 1034, 1064, 1092, 1105, 1118, 1133, 1144, 1170, 1179, 1210, 1213, 1218, 1238, 1253, 1289, 1302, 1315, 1320, 1322, 1334, 1342, 1350, 1356, 1366, 1379, 1382, 1407, 1409, 1425, 1472, 1480, 1491, 1495, 1502, 1505, 1512, 1615, 1654, 2700, 2700, 2700, 3009, 3049, 3058, 3076, 3078, 3087, 3110, 3112, 3132, 3135, 3146, 3168, 3454, 3464, 3509, 3530, 3593
Zero-point energy: 850 kJ/mol
Entropy at 298.15 K (vibrations below 60 cm^-1 counted as 60): 659.0 J/(mol K)
Rotational constants (GHz): 0.372, 0.136, 0.118

**NN[C@@]1(S)CN[C@@H](N(CS)[C@@H]2CCN[C@H]([N+](=O)[O-])[C@@H]2S)S1, C9H20N6O2S4**

Vibrational wavenumbers, cm⁻¹: 24, 30, 35, 52, 69, 73, 92, 111, 123, 140, 164, 175, 182, 188, 198, 219, 236, 248, 255, 267, 285, 299, 310, 334, 343, 355, 378, 406, 423, 466, 498, 513, 528, 531, 548, 584, 605, 618, 657, 689, 719, 738, 773, 791, 810, 814, 829, 865, 894, 901, 911, 926, 948, 951, 964, 994, 1000, 1017, 1051, 1068, 1073, 1079, 1101, 1132, 1138, 1154, 1173, 1190, 1198, 1205, 1218, 1250, 1255, 1276, 1280, 1290, 1319, 1322, 1328, 1342, 1353, 1359, 1360, 1380, 1404, 1413, 1421, 1438, 1447, 1472, 1473, 1486, 1502, 1505, 1514, 1623, 1660, 2703, 2708, 2708, 2953, 2955, 3006, 3008, 3048, 3065, 3074, 3104, 3105, 3109, 3124, 3141, 3457, 3466, 3497, 3556, 3600
Zero-point energy: 848 kJ/mol
Entropy at 298.15 K (vibrations below 60 cm^-1 counted as 60): 664.7 J/(mol K)
Rotational constants (GHz): 0.411, 0.122, 0.109

**COCC(=O)/C=C\CCc1ccccc1, C13H16O2**

Vibrational wavenumbers, cm⁻¹: 32, 50, 50, 63, 73, 128, 142, 176, 198, 226, 268, 292, 351, 384, 405, 410, 432, 486, 513, 562, 602, 628, 688, 709, 752, 757, 786, 823, 860, 888, 922, 962, 966, 988, 1005, 1014, 1018, 1022, 1031, 1051, 1061, 1111, 1139, 1172, 1183, 1186, 1202, 1205, 1226, 1230, 1235, 1280, 1308, 1326, 1349, 1363, 1368, 1380, 1451, 1467, 1483, 1486, 1492, 1502, 1502, 1508, 1534, 1631, 1652, 1675, 1744, 3006, 3021, 3034, 3048, 3073, 3078, 3086, 3126, 3144, 3155, 3170, 3176, 3186, 3189, 3194, 3205
Zero-point energy: 688 kJ/mol
Entropy at 298.15 K (vibrations below 60 cm^-1 counted as 60): 510.7 J/(mol K)
Rotational constants (GHz): 0.740, 0.550, 0.405

**COC(=O)[C@@H]1CCCC[C@]1(Cc1n[nH]nc1S(N)(=O)=O)C(F)F, C12H18F2N4O4S**

Vibrational wavenumbers, cm⁻¹: 43, 46, 51, 67, 78, 84, 102, 122, 137, 146, 158, 162, 187, 206, 214, 241, 252, 277, 282, 303, 330, 338, 348, 355, 368, 377, 398, 447, 453, 479, 494, 526, 542, 569, 589, 615, 649, 662, 721, 732, 737, 763, 772, 793, 825, 864, 886, 891, 906, 939, 975, 985, 1005, 1023, 1042, 1080, 1086, 1088, 1103, 1120, 1129, 1135, 1160, 1172, 1186, 1188, 1205, 1209, 1217, 1225, 1240, 1269, 1273, 1308, 1329, 1346, 1351, 1358, 1370, 1386, 1388, 1396, 1401, 1416, 1427, 1435, 1456, 1478, 1480, 1492, 1494, 1497, 1500, 1502, 1506, 1514, 1537, 1592, 1776, 3020, 3022, 3052, 3053, 3055, 3066, 3074, 3080, 3093, 3109, 3114, 3136, 3149, 3184, 3192, 3536, 3656, 3660
Zero-point energy: 853 kJ/mol
Entropy at 298.15 K (vibrations below 60 cm^-1 counted as 60): 640.1 J/(mol K)
Rotational constants (GHz): 0.399, 0.201, 0.188

**NS(=O)(=O)CC(=O)Nc1nnoc1CO[C@@H]1SCC[C@@H]2CCC[C@H]21, C13H20N4O5S2**

Vibrational wavenumbers, cm⁻¹: 10, 24, 35, 41, 47, 68, 78, 82, 106, 112, 127, 138, 166, 185, 194, 228, 246, 265, 287, 311, 313, 331, 351, 359, 372, 412, 418, 421, 466, 477, 486, 523, 533, 538, 590, 600, 610, 640, 651, 674, 691, 698, 725, 765, 777, 787, 799, 844, 862, 866, 902, 906, 925, 942, 955, 975, 980, 989, 1010, 1016, 1017, 1034, 1080, 1082, 1099, 1126, 1133, 1142, 1150, 1157, 1187, 1196, 1202, 1219, 1228, 1240, 1263, 1274, 1275, 1283, 1286, 1303, 1317, 1326, 1329, 1335, 1347, 1354, 1375, 1379, 1408, 1410, 1412, 1419, 1426, 1434, 1472, 1484, 1494, 1499, 1501, 1522, 1578, 1593, 1686, 1769, 2973, 2990, 3025, 3026, 3028, 3039, 3041, 3068, 3070, 3076, 3076, 3094, 3099, 3111, 3126, 3145, 3159, 3536, 3546, 3663
Zero-point energy: 919 kJ/mol
Entropy at 298.15 K (vibrations below 60 cm^-1 counted as 60): 672.2 J/(mol K)
Rotational constants (GHz): 0.280, 0.153, 0.120